Calculated positions (Å), relaxed molecules. Atoms in the order of the SMILES, hydrogens last

{"atoms": ["C", "C", "C", "C", "C", "O", "C", "N", "C", "C", "O", "H", "H", "H", "H", "H", "H", "H", "H", "H", "H", "H", "H", "H"],
 "positions": [[2.143, -3.983, 0.936], [1.705, -2.652, 0.525], [1.348, -1.545, 0.202], [0.881, -0.215, -0.188], [1.032, 0.797, 0.957], [0.212, 0.506, 2.06], [-0.572, -0.321, -0.671], [-1.093, 0.92, -1.212], [-1.781, 1.814, -0.466], [-2.293, 3.031, -1.192], [-1.985, 1.656, 0.731], [1.772, -4.741, 0.249], [1.776, -4.215, 1.933], [3.23, -4.042, 0.952], [1.497, 0.142, -1.021], [2.065, 0.777, 1.302], [0.826, 1.799, 0.567], [-0.671, 0.832, 1.839], [-1.204, -0.617, 0.163], [-0.643, -1.089, -1.439], [-0.954, 1.121, -2.184], [-2.055, 3.031, -2.254], [-1.863, 3.915, -0.727], [-3.372, 3.08, -1.063]]}

Bonds of each atom but hydrogen, with their lengths:
C1: C2 1.460, H12 1.088, H13 1.087, H14 1.089
C2: C1 1.460, C3 1.207
C3: C2 1.207, C4 1.463
C4: C3 1.463, C5 1.536, C7 1.535, H15 1.096
C5: C4 1.536, O6 1.405, H16 1.089, H17 1.095
O6: C5 1.405, H18 0.967
C7: C4 1.535, N8 1.451, H19 1.087, H20 1.088
N8: C7 1.451, C9 1.352, H21 1.002
C9: N8 1.352, C10 1.507, O11 1.224
C10: C9 1.507, H22 1.088, H23 1.087, H24 1.088
O11: C9 1.224

Double bond: C9=O11
Triple bond: C2#C3

SMILES: CC#C[C@H](CO)CNC(C)=O

{"atoms": ["O", "C", "O", "N", "C", "C", "O", "C", "O", "O", "H", "H", "H", "H", "H", "H", "H"],
 "positions": [[0.196, -2.691, -0.634], [0.435, -1.5, -0.638], [1.598, -1.04, -1.07], [-0.478, -0.545, -0.208], [-0.343, 0.87, -0.56], [0.461, 1.664, 0.439], [1.826, 1.254, 0.298], [-1.643, -0.876, 0.539], [-2.34, 0.0, 0.978], [-1.878, -2.159, 0.71], [1.807, -0.177, -0.66], [-1.347, 1.278, -0.615], [0.119, 0.937, -1.545], [0.371, 2.729, 0.217], [0.095, 1.472, 1.447], [2.319, 1.457, 1.094], [-1.196, -2.67, 0.21]]}

Bonds of each atom but hydrogen, with their lengths:
O1: C2 1.215
C2: O1 1.215, O3 1.323, N4 1.389
O3: C2 1.323, H11 0.978
N4: C2 1.389, C5 1.464, C8 1.423
C5: N4 1.464, C6 1.508, H12 1.085, H13 1.090
C6: C5 1.508, O7 1.432, H14 1.092, H15 1.089
O7: C6 1.432, H16 0.958
C8: N4 1.423, O9 1.202, O10 1.316
O9: C8 1.202
O10: C8 1.316, H17 0.988

Double bonds: O1=C2, C8=O9

SMILES: O=C(O)N(CCO)C(=O)O